Bond dissociation enthalpies (calculated, gas phase, 298.15 K, ±0.02 eV):

CC(=O)Nc1nc(C=O)co1:

bond: radicals formed; bond dissociation enthalpy (eV)
- C-N: C[C]=O + [NH]c1nc(C=O)co1; 3.435
- C-C: [CH3] + O=[C]Nc1nc(C=O)co1; 3.933
- C-H: CC(=O)Nc1nc([C]=O)co1 + [H]; 3.972
- N-H: CC(=O)[N]c1nc(C=O)co1 + [H]; 4.186
- C-H: [CH2]C(=O)Nc1nc(C=O)co1 + [H]; 4.249
- C-C: CC(=O)Nc1n[c]co1 + [CH]=O; 4.526
- C-N: CC([NH])=O + O=Cc1co[c]n1; 5.136
- C-H: CC(=O)Nc1nc(C=O)[c]o1 + [H]; 5.346

ClCC#CCBr:

- C-Br: [CH2]C#CCCl + [Br]; 2.444
- C-Cl: [Cl] + [CH2]C#CCBr; 2.993
- C-H: Cl[CH]C#CCBr + [H]; 3.745
- C-H: ClCC#C[CH]Br + [H]; 3.834
- C-C: [CH2]Cl + [C]#CCBr; 5.233
- C-C: [C]#CCCl + [CH2]Br; 5.309